**Calculated bond strengths (isolated molecules, 298.15 K, ±0.4 kcal/mol)**

**C#CCC(N)S**

bond  radicals formed                     bond dissociation enthalpy (kcal/mol)
C-H   [C]#CCC(N)S + hydrogen atom, [H]    133.3
C-C   [C]#C + [CH2]C(N)S                  125.6
N-H   C#CCC([NH])S + hydrogen atom, [H]   101.6
C-H   C#C[CH]C(N)S + hydrogen atom, [H]   90.0
C-H   C#CC[C](N)S + hydrogen atom, [H]    90.0
S-H   C#CCC(N)[S] + hydrogen atom, [H]    88.4
C-N   C#CC[CH]S + amino radical, [NH2]    83.4
C-C   C#C[CH2] + N[CH]S                   70.7
C-S   C#CC[CH]N + sulfanyl radical, [SH]  69.9

**O=C(F)CC(F)F**

bond  radicals formed                       bond dissociation enthalpy (kcal/mol)
C-F   O=[C]CC(F)F + fluorine atom, [F]      121.4
C-F   O=C(F)C[CH]F + fluorine atom, [F]     120.6
C-H   O=C(F)C[C](F)F + hydrogen atom, [H]   102.8
C-H   O=C(F)[CH]C(F)F + hydrogen atom, [H]  98.4
C-C   O=[C]F + [CH2]C(F)F                   95.8
C-C   [CH2]C(=O)F + F[CH]F                  89.0

**FC(F)(F)C1CCCCC1Cl**

bond  radicals formed                             bond dissociation enthalpy (kcal/mol)
C-F   fluorine atom, [F] + F[C](F)C1CCCCC1Cl      125.7
C-H   FC(F)(F)C1[CH]CCCC1Cl + hydrogen atom, [H]  99.9
C-H   FC(F)(F)C1CC[CH]CC1Cl + hydrogen atom, [H]  99.7
C-H   FC(F)(F)C1C[CH]CCC1Cl + hydrogen atom, [H]  99.2
C-H   FC(F)(F)C1CCC[CH]C1Cl + hydrogen atom, [H]  98.6
C-H   FC(F)(F)[C]1CCCCC1Cl + hydrogen atom, [H]   97.2
C-H   FC(F)(F)C1CCCC[C]1Cl + hydrogen atom, [H]   96.7
C-C   F[C](F)F + ClC1[CH]CCCC1                    96.3
C-Cl  FC(F)(F)C1[CH]CCCC1 + chlorine atom, [Cl]   83.1